**Bond dissociation enthalpies, calculated (gas phase, 298.15 K, from a machine-learned potential, ±0.02 eV)**

O=CCC(=O)NCCO:

bond: radicals formed | bond dissociation enthalpy (eV)
N-H: O=CCC(=O)[N]CCO + hydrogen atom ([H]) | 4.736
O-H: [O]CCNC(=O)CC=O + hydrogen atom ([H]) | 4.613
C-N: [NH]C(=O)CC=O + [CH2]CO | 4.364
C-N: O=[C]CC=O + [NH]CCO | 4.324
C-O: [CH2]CNC(=O)CC=O + hydroxyl radical ([OH]) | 4.210
C-H: O=CCC(=O)N[CH]CO + hydrogen atom ([H]) | 4.092
C-H: O=CCC(=O)NC[CH]O + hydrogen atom ([H]) | 4.020
C-H: O=[C]CC(=O)NCCO + hydrogen atom ([H]) | 3.930
C-H: O=C[CH]C(=O)NCCO + hydrogen atom ([H]) | 3.914
C-C: [CH2]C=O + O=[C]NCCO | 3.563
C-C: [CH2]NC(=O)CC=O + [CH2]O | 3.559
C-C: formyl radical ([CH]=O) + [CH2]C(=O)NCCO | 3.494

O=C(F)CCO:

C-F: O=[C]CCO + fluorine atom ([F]) | 5.291
O-H: [O]CCC(=O)F + hydrogen atom ([H]) | 4.658
C-C: O=[C]F + [CH2]CO | 4.266
C-H: O=C(F)[CH]CO + hydrogen atom ([H]) | 4.175
C-H: O=C(F)C[CH]O + hydrogen atom ([H]) | 4.156
C-O: [CH2]CC(=O)F + hydroxyl radical ([OH]) | 4.148
C-C: [CH2]C(=O)F + [CH2]O | 3.666

CC(=O)OCCOS(C)(=O)=O:

C-H: [CH2]S(=O)(=O)OCCOC(C)=O + hydrogen atom ([H]) | 4.516
C-O: acetyl radical (C[C]=O) + CS(=O)(=O)OCC[O] | 4.385
C-H: CC(=O)OC[CH]OS(C)(=O)=O + hydrogen atom ([H]) | 4.326
C-H: [CH2]C(=O)OCCOS(C)(=O)=O + hydrogen atom ([H]) | 4.292
C-H: CC(=O)O[CH]COS(C)(=O)=O + hydrogen atom ([H]) | 4.287
C-C: methyl radical ([CH3]) + CS(=O)(=O)OCCO[C]=O | 4.145
C-C: [CH2]OC(C)=O + [CH2]OS(C)(=O)=O | 3.923
C-O: CC([O])=O + [CH2]COS(C)(=O)=O | 3.904
C-O: [CH2]COC(C)=O + CS([O])(=O)=O | 3.859
O-S: CC(=O)OCC[O] + C[S](=O)=O | 3.569
C-S: CC(=O)OCCO[S](=O)=O + methyl radical ([CH3]) | 3.455

CC(=O)N(C(C)=O)c1c[nH]nc1NN:

C-H: CC(=O)N(C(C)=O)c1[c][nH]nc1NN + hydrogen atom ([H]) | 5.173
C-N: CC(=O)[N]C(C)=O + NNc1[c]c[nH]n1 | 4.990
C-H: [CH2]C(=O)N(C(C)=O)c1c[nH]nc1NN + hydrogen atom ([H]) | 4.216
N-H: CC(=O)N(C(C)=O)C1=C[N]N=C1NN + hydrogen atom ([H]) | 4.009
C-N: CC(=O)N(C(C)=O)c1[c]n[nH]c1 + [NH]N | 3.999
C-C: methyl radical ([CH3]) + CC(=O)N([C]=O)c1c[nH]nc1NN | 3.795
N-H: CC(=O)N(C(C)=O)c1c[nH]nc1N[NH] + hydrogen atom ([H]) | 3.604
N-H: CC(=O)N(C(C)=O)c1c[nH]nc1[N]N + hydrogen atom ([H]) | 3.252
C-N: acetyl radical (C[C]=O) + CC(=O)[N]c1c[nH]nc1NN | 3.156
N-N: CC(=O)N(C(C)=O)c1c[nH]nc1[NH] + amino radical ([NH2]) | 2.394

CS(=O)C(=C[Si](C)(C)C)C1CC1:

C-H: CS(=O)C(=C[Si](C)(C)C)C1[CH]C1 + hydrogen atom ([H]) | 4.720
C-C: CS(=O)[C]=C[Si](C)(C)C + [CH]1CC1 | 4.536
C-Si: [CH]=C(C1CC1)S(C)=O + C[Si](C)C | 4.438
C-H: [CH2]S(=O)C(=C[Si](C)(C)C)C1CC1 + hydrogen atom ([H]) | 4.396
C-H: [CH2][Si](C)(C)C=C(C1CC1)S(C)=O + hydrogen atom ([H]) | 4.380
C-H: CS(=O)C(=[C][Si](C)(C)C)C1CC1 + hydrogen atom ([H]) | 4.326
C-H: CS(=O)C(=C[Si](C)(C)C)[C]1CC1 + hydrogen atom ([H]) | 4.097
C-Si: C[Si](C)C=C(C1CC1)S(C)=O + methyl radical ([CH3]) | 3.908
C-S: C[S]=O + C[Si](C)(C)C=[C]C1CC1 | 2.587
C-S: methyl radical ([CH3]) + C[Si](C)(C)C=C([S]=O)C1CC1 | 2.232

O=CN(Cc1ccc(Cl)cc1)CC1CC1:

C-H: O=CN(Cc1c[c]c(Cl)cc1)CC1CC1 + hydrogen atom ([H]) | 4.959
C-H: O=CN(Cc1[c]cc(Cl)cc1)CC1CC1 + hydrogen atom ([H]) | 4.905
C-H: O=CN(Cc1ccc(Cl)cc1)CC1[CH]C1 + hydrogen atom ([H]) | 4.715
C-H: O=CN(C[C]1CC1)Cc1ccc(Cl)cc1 + hydrogen atom ([H]) | 4.649
C-C: [CH2]N(C=O)CC1CC1 + Clc1cc[c]cc1 | 4.211
C-Cl: O=CN(Cc1cc[c]cc1)CC1CC1 + chlorine atom ([Cl]) | 4.209
C-N: formyl radical ([CH]=O) + Clc1ccc(C[N]CC2CC2)cc1 | 4.116
C-H: O=[C]N(Cc1ccc(Cl)cc1)CC1CC1 + hydrogen atom ([H]) | 4.089
C-C: [CH2]N(C=O)Cc1ccc(Cl)cc1 + [CH]1CC1 | 4.041
C-H: O=CN([CH]C1CC1)Cc1ccc(Cl)cc1 + hydrogen atom ([H]) | 4.035
C-N: O=C[N]Cc1ccc(Cl)cc1 + [CH2]C1CC1 | 4.022
C-H: O=CN([CH]c1ccc(Cl)cc1)CC1CC1 + hydrogen atom ([H]) | 3.729
C-N: O=C[N]CC1CC1 + [CH2]c1ccc(Cl)cc1 | 3.557

O=C(O)CC=Cc1cccc(Br)c1:

C-C: [CH]=CCC(=O)O + Brc1c[c]ccc1 | 5.067
C-H: O=C(O)CC=Cc1cc[c]c(Br)c1 + hydrogen atom ([H]) | 4.961
C-H: O=C(O)CC=Cc1[c]c(Br)ccc1 + hydrogen atom ([H]) | 4.924
C-H: O=C(O)CC=Cc1[c]ccc(Br)c1 + hydrogen atom ([H]) | 4.896
C-H: O=C(O)CC=Cc1c[c]cc(Br)c1 + hydrogen atom ([H]) | 4.890
C-H: O=C(O)C[C]=Cc1cccc(Br)c1 + hydrogen atom ([H]) | 4.801
O-H: [O]C(=O)CC=Cc1cccc(Br)c1 + hydrogen atom ([H]) | 4.763
C-O: O=[C]CC=Cc1cccc(Br)c1 + hydroxyl radical ([OH]) | 4.735
C-H: O=C(O)CC=[C]c1cccc(Br)c1 + hydrogen atom ([H]) | 4.529
C-C: [CH2]C(=O)O + [CH]=Cc1cccc(Br)c1 | 4.201
C-Br: O=C(O)CC=Cc1c[c]ccc1 + bromine atom ([Br]) | 3.558
C-H: O=C(O)[CH]C=Cc1cccc(Br)c1 + hydrogen atom ([H]) | 3.345
C-C: O=[C]O + [CH2]C=Cc1cccc(Br)c1 | 3.174

CC(C)c1cc(C2CC2)no1:

C-H: CC(C)c1[c]c(C2CC2)no1 + hydrogen atom ([H]) | 5.227
C-C: CC(C)c1c[c]no1 + [CH]1CC1 | 5.132
C-C: isopropyl radical (C[CH]C) + [c]1cc(C2CC2)no1 | 4.747
C-H: CC(C)c1cc(C2[CH]C2)no1 + hydrogen atom ([H]) | 4.720
C-H: [CH2]C(C)c1cc(C2CC2)no1 + hydrogen atom ([H]) | 4.453
C-H: CC(C)c1cc([C]2CC2)no1 + hydrogen atom ([H]) | 4.408
C-H: C[C](C)c1cc(C2CC2)no1 + hydrogen atom ([H]) | 3.669
C-C: methyl radical ([CH3]) + C[CH]c1cc(C2CC2)no1 | 3.304